Geometry and vibrations of CC(=O)c1nc(C(C)(C)C)c[nH]1, C9H14N2O, calculated (isolated molecules, Å, at the energy minimum)

26
C9H14N2O
C -1.1759 -3.6927 0.1679
C -1.6884 -2.7200 -0.8499
O -2.5107 -3.0066 -1.7017
C -1.1553 -1.3505 -0.7973
N -0.2676 -0.8683 0.0512
C -0.0952 0.4467 -0.3001
C 0.8562 1.3352 0.4500
C 0.8473 2.7396 -0.1446
C 2.2651 0.7446 0.3570
C 0.4294 1.3943 1.9184
C -0.8994 0.7450 -1.3792
N -1.5646 -0.4089 -1.6813
H -1.6434 -4.6585 0.0066
H -1.3917 -3.3246 1.1697
H -0.0928 -3.7717 0.0895
H 1.1601 2.7285 -1.1897
H 1.5376 3.3790 0.4055
H -0.1454 3.1879 -0.0851
H 2.2784 -0.2662 0.7612
H 2.9680 1.3570 0.9235
H 2.6006 0.7040 -0.6798
H -0.5662 1.8282 2.0149
H 0.4100 0.3941 2.3479
H 1.1293 2.0068 2.4887
H -1.0457 1.6518 -1.9362
H -2.2398 -0.5748 -2.4071

Vibrational wavenumbers, cm⁻¹: 38, 58, 88, 115, 126, 196, 222, 235, 282, 293, 293, 337, 342, 385, 444, 449, 543, 548, 607, 632, 655, 707, 740, 798, 846, 949, 957, 962, 965, 992, 1004, 1047, 1049, 1055, 1110, 1156, 1200, 1247, 1250, 1300, 1333, 1385, 1396, 1398, 1421, 1425, 1468, 1475, 1484, 1487, 1495, 1497, 1507, 1510, 1517, 1544, 1588, 1736, 3026, 3028, 3032, 3058, 3101, 3104, 3105, 3110, 3123, 3126, 3131, 3171, 3281, 3655
Zero-point energy: 138.6 kcal/mol
Entropy at 298.15 K (vibrations below 60 cm^-1 counted as 60): 464.2 J/(mol K)
Rotational constants (GHz): 2.039, 0.534, 0.467